**Conformers (computed, isolated molecules, atoms numbered as in the SMILES, hydrogens last, ±0.4 kJ/mol)**

**N#CC[C@@H]1C=CCC[C@@H]1CO**

conformer: shape, energy above the lowest (kJ/mol)
- 1: C2-C3-C4-C5 65°; C8-C9-C10-O11 -179°; C9-C10-O11-H24 -174°, 0.00
- 2: C2-C3-C4-C5 -54°; C8-C9-C10-O11 -176°; C9-C10-O11-H24 -173°, 0.94
- 3: C2-C3-C4-C5 -159°; C8-C9-C10-O11 -50°; C9-C10-O11-H24 -135°, 1.48
- 4: C2-C3-C4-C5 52°; C8-C9-C10-O11 158°; C9-C10-O11-H24 139°, 3.27
- 5: C2-C3-C4-C5 63°; C8-C9-C10-O11 -59°; C9-C10-O11-H24 61°, 4.27

**C=C[C@@H](OC(=O)CBr)[S@](C)=O**

- 1: C1-C2-C3-O4 152°; C2-C3-O4-C5 -146°; C3-O4-C5-O6 19°; O4-C5-C7-Br8 -50°; C2-C3-S9-C10 -53°, 0.00
- 2: C1-C2-C3-O4 1°; C2-C3-O4-C5 -132°; C3-O4-C5-O6 1°; O4-C5-C7-Br8 80°; C2-C3-S9-C10 171°, 0.77
- 3: C1-C2-C3-O4 128°; C2-C3-O4-C5 -160°; C3-O4-C5-O6 -1°; O4-C5-C7-Br8 -84°; C2-C3-S9-C10 78°, 1.20
- 4: C1-C2-C3-O4 147°; C2-C3-O4-C5 -130°; C3-O4-C5-O6 0°; O4-C5-C7-Br8 81°; C2-C3-S9-C10 176°, 2.92
- 5: C1-C2-C3-O4 128°; C2-C3-O4-C5 -160°; C3-O4-C5-O6 2°; O4-C5-C7-Br8 -178°; C2-C3-S9-C10 78°, 3.51

**NCc1cc(F)no1**

- 1: H9-N1-C2-C3 -58°; N1-C2-C3-C4 114°, 0.00
- 2: H9-N1-C2-C3 169°; N1-C2-C3-C4 -17°, 0.55

**C/N=C(/Br)CCc1ccccc1**

- 1: N2-C3-C5-C6 98°; C3-C5-C6-C7 -61°; C5-C6-C7-C8 90°, 0.00
- 2: N2-C3-C5-C6 -99°; C3-C5-C6-C7 -178°; C5-C6-C7-C8 -98°, 7.66
- 3: N2-C3-C5-C6 -77°; C3-C5-C6-C7 -63°; C5-C6-C7-C8 -82°, 11.39
- 4: N2-C3-C5-C6 77°; C3-C5-C6-C7 59°; C5-C6-C7-C8 78°, 11.48